Enthalpies of homolysis of NCC(O)C(=O)Cc1ccc(C(F)(F)F)cc1 (calculated, isolated molecules, 298.15 K, ±0.6 kcal/mol)

bond: radicals formed | enthalpy of homolysis (kcal/mol)
C-N: [NH2] + [CH2]C(O)C(=O)Cc1ccc(C(F)(F)F)cc1 | 88.6
C-C: [CH2]N + O=C([CH]O)Cc1ccc(C(F)(F)F)cc1 | 66.7
C-O: NC[CH]C(=O)Cc1ccc(C(F)(F)F)cc1 + [OH] | 92.0
C-C: NC[CH]O + O=[C]Cc1ccc(C(F)(F)F)cc1 | 81.0
C-C: NCC(O)[C]=O + [CH2]c1ccc(C(F)(F)F)cc1 | 74.1
C-C: [CH2]C(=O)C(O)CN + FC(F)(F)c1cc[c]cc1 | 97.6
C-C: NCC(O)C(=O)Cc1cc[c]cc1 + F[C](F)F | 110.7
C-F: NCC(O)C(=O)Cc1ccc([C](F)F)cc1 + [F] | 119.3
N-H: [NH]CC(O)C(=O)Cc1ccc(C(F)(F)F)cc1 + [H] | 101.4
C-H: N[CH]C(O)C(=O)Cc1ccc(C(F)(F)F)cc1 + [H] | 93.2
C-H: NC[C](O)C(=O)Cc1ccc(C(F)(F)F)cc1 + [H] | 81.0
O-H: NCC([O])C(=O)Cc1ccc(C(F)(F)F)cc1 + [H] | 106.9
C-H: NCC(O)C(=O)[CH]c1ccc(C(F)(F)F)cc1 + [H] | 84.7
C-H: NCC(O)C(=O)Cc1[c]cc(C(F)(F)F)cc1 + [H] | 113.5
C-H: NCC(O)C(=O)Cc1c[c]c(C(F)(F)F)cc1 + [H] | 114.1